Calculated positions (Å), relaxed molecules. Atoms in no particular order

Positions:
O1 -0.03 -0.14 1.56
H2 -1.41 2.70 0.73
C3 -0.64 1.02 1.88
H4 -0.53 1.21 -1.38
H5 1.02 -2.07 0.45
H6 1.47 -2.65 -1.81
C7 0.71 -1.37 -0.31
C8 0.07 -0.18 0.19
Br9 0.55 -0.71 -3.09
C10 -0.93 1.74 0.77
H11 -0.80 1.20 2.93
C12 0.98 -1.72 -1.57
C13 -0.47 0.96 -0.34

Bonds of each atom but hydrogen, with their lengths:
O1: C3 1.35, C8 1.37
C3: O1 1.35, C10 1.35, H11 1.08
C7: H5 1.08, C8 1.44, C12 1.34
C8: O1 1.37, C7 1.44, C13 1.37
Br9: C12 1.87
C10: H2 1.07, C3 1.35, C13 1.43
C12: H6 1.08, C7 1.34, Br9 1.87
C13: H4 1.07, C8 1.37, C10 1.43

Double bond: C7=C12
Aromatic bonds: O1:C3, O1:C8, C3:C10, C8:C13, C10:C13

SMILES: Br/C=C\c1ccco1

Atoms in the order of the SMILES: Br9, C12, C7, C8, C13, C10, C3, O1


Positions:
H1 -0.90 -0.95 -3.06
C2 1.16 -2.35 -0.76
C3 -0.74 -0.34 -1.01
C4 -0.46 0.33 1.40
C5 -0.33 2.90 0.91
H6 1.35 1.54 1.14
Br7 -2.17 3.02 0.40
C8 0.54 -2.13 -1.98
H9 0.80 -2.74 -2.84
C10 -0.41 -1.12 -2.11
H11 1.30 -1.73 1.29
H12 -1.53 0.53 1.46
H13 -0.17 -0.16 2.33
H14 -1.49 0.45 -1.11
C15 -0.13 -0.55 0.23
H16 0.23 3.69 0.43
H17 1.90 -3.13 -0.65
C18 0.82 -1.56 0.34
C19 0.28 1.63 1.31
O20 -0.06 2.67 2.26

Bonds of each atom but hydrogen, with their lengths:
C2: C8 1.39, H17 1.08, C18 1.40
C3: C10 1.39, H14 1.09, C15 1.40
C4: H12 1.09, H13 1.09, C15 1.50, C19 1.50
C5: Br7 1.91, H16 1.08, C19 1.46, O20 1.40
Br7: C5 1.91
C8: C2 1.39, H9 1.09, C10 1.39
C10: H1 1.08, C3 1.39, C8 1.39
C15: C3 1.40, C4 1.50, C18 1.39
C18: C2 1.40, H11 1.08, C15 1.39
C19: C4 1.50, C5 1.46, H6 1.09, O20 1.45
O20: C5 1.40, C19 1.45

Aromatic bonds: C2:C8, C2:C18, C3:C10, C3:C15, C8:C10, C15:C18

SMILES: Br[C@H]1O[C@H]1Cc1ccccc1

Atoms in the order of the SMILES: Br7, C5, O20, C19, C4, C15, C3, C10, C8, C2, C18


Positions:
H1 1.97 3.05 -0.73
C2 -0.17 0.02 2.07
H3 -2.38 -1.63 1.09
C4 -0.08 0.02 -3.00
H5 -1.39 1.63 -2.11
H6 -0.72 -0.54 -3.66
H7 -0.71 -2.73 2.69
C8 1.24 -0.21 -2.78
C9 1.07 1.91 0.83
C10 -1.70 -1.46 0.25
H11 0.21 3.30 -0.53
P12 0.05 -1.33 0.80
O13 2.06 1.85 1.52
H14 1.06 -2.75 2.49
H15 0.05 -3.68 1.39
H16 -1.99 -0.54 -0.26
O17 1.74 0.70 -1.90
H18 -1.06 -0.13 2.67
H19 1.93 -0.94 -3.15
O20 -1.29 1.90 1.09
C21 -0.26 1.31 1.33
H22 0.73 0.02 2.69
C23 -0.43 1.15 -2.20
C24 0.71 1.53 -1.56
C25 1.01 2.56 -0.53
H26 -1.79 -2.28 -0.46
C27 0.11 -2.75 1.96

Bonds of each atom but hydrogen, with their lengths:
C2: P12 1.87, H18 1.08, C21 1.49, H22 1.09
C4: H6 1.08, C8 1.36, C23 1.43
C8: C4 1.36, O17 1.36, H19 1.07
C9: O13 1.21, C21 1.54, C25 1.51
C10: H3 1.09, P12 1.84, H16 1.09, H26 1.09
P12: C2 1.87, C10 1.84, C27 1.83
O13: C9 1.21
O17: C8 1.36, C24 1.37
O20: C21 1.21
C21: C2 1.49, C9 1.54, O20 1.21
C23: C4 1.43, H5 1.08, C24 1.36
C24: O17 1.37, C23 1.36, C25 1.49
C25: H1 1.10, C9 1.51, H11 1.09, C24 1.49
C27: H7 1.10, P12 1.83, H14 1.09, H15 1.09

Double bonds: C9=O13, O20=C21
Aromatic bonds: C4:C8, C4:C23, C8:O17, O17:C24, C23:C24

SMILES: CP(C)CC(=O)C(=O)Cc1ccco1

Atoms in the order of the SMILES: C10, P12, C27, C2, C21, O20, C9, O13, C25, C24, C23, C4, C8, O17


Positions:
H1 0.61 -0.07 0.44
H2 0.32 -2.44 1.00
H3 2.67 -1.76 0.57
C4 -0.54 0.00 -1.37
H5 -0.83 -2.39 -0.35
C6 0.73 -0.31 -0.62
S7 -2.92 1.89 1.15
N8 1.09 -1.71 -0.84
H9 0.55 2.37 0.37
H10 2.72 -2.99 -0.70
C11 -1.52 0.83 -0.98
H12 0.43 -3.62 -0.32
C13 -2.13 2.88 2.29
H14 -0.12 3.63 2.57
H15 3.12 -1.31 -1.08
C16 0.21 -2.58 -0.08
C17 -0.80 3.03 1.98
O18 -0.66 -0.67 -2.54
H19 0.05 -1.34 -2.51
H20 1.53 0.31 -1.02
C21 -1.48 1.65 0.23
C22 2.47 -1.95 -0.49
H23 -2.67 3.31 3.11
H24 -2.39 0.90 -1.61
C25 -0.44 2.33 0.80

Bonds of each atom but hydrogen, with their lengths:
C4: C6 1.51, C11 1.34, O18 1.35
C6: H1 1.09, C4 1.51, N8 1.46, H20 1.09
S7: C13 1.70, C21 1.73
N8: C6 1.46, C16 1.45, C22 1.44
C11: C4 1.34, C21 1.46, H24 1.08
C13: S7 1.70, C17 1.37, H23 1.07
C16: H2 1.09, H5 1.09, N8 1.45, H12 1.09
C17: C13 1.37, H14 1.08, C25 1.42
O18: C4 1.35, H19 0.98
C21: S7 1.73, C11 1.46, C25 1.37
C22: H3 1.10, N8 1.44, H10 1.09, H15 1.09
C25: H9 1.08, C17 1.42, C21 1.37

Double bond: C4=C11
Aromatic bonds: S7:C13, S7:C21, C13:C17, C17:C25, C21:C25

SMILES: CN(C)C/C(O)=C\c1cccs1

Atoms in the order of the SMILES: C22, N8, C16, C6, C4, O18, C11, C21, C25, C17, C13, S7